A distorted molecule, calculated forces (kJ/mol/Å, ±0.9) and positions (Å). Atoms in the order of the SMILES, hydrogens last

S/N=C/C=C/CCl:

Energy above the relaxed shape: 238.1 kJ/mol

S1: force (299.5, 262.6, 101.6); at (1.704, -0.738, 3.321)
N2: force (235.1, 92.8, 247.0); at (1.419, 0.095, 1.840)
C3: force (-210.1, -73.0, -495.1); at (0.421, -0.343, 1.272)
C4: force (-366.5, -300.7, 258.6); at (0.185, 0.268, -0.193)
C5: force (625.9, 326.4, 356.9); at (-0.926, -0.218, -0.924)
C6: force (-7.2, 584.9, -438.7); at (-1.232, 0.312, -2.139)
Cl7: force (25.6, -51.6, -59.4); at (-1.113, -0.786, -3.493)
H8: force (-250.9, -231.7, -84.6); at (2.872, 0.279, 3.773)
H9: force (-35.9, 57.9, -39.6); at (-0.093, -1.259, 1.626)
H10: force (35.0, 49.1, -70.7); at (0.709, 1.186, -0.294)
H11: force (-201.3, -396.8, 158.3); at (-1.331, -1.077, -0.684)
H12: force (-120.7, -54.1, 36.7); at (-2.181, 0.798, -2.254)
H13: force (-28.6, -266.0, 29.1); at (-0.664, 1.366, -2.354)